**Calculated electron affinities of radicals (isolated molecules, 298.15 K, ±2 kJ/mol)**

radical                     anion                        electron affinity (kJ/mol)
[C]#CCOC(=O)NCN(C)C         [C-]#CCOC(=O)NCN(C)C         317.8
C#CCOC(=O)[N]CN(C)C         C#CCOC(=O)[N-]CN(C)C         283.5
[C]#CCOC(=O)NCO             [C-]#CCOC(=O)NCO             326.3
C#CCOC(=O)[N]CO             C#CCOC(=O)[N-]CO             304.9
C#CCOC(=O)NC[O]             C#CCOC(=O)NC[O-]             247.7
[C]#CCOC(=O)NCS             [C-]#CCOC(=O)NCS             325.7
C#CCOC(=O)[N]CS             C#CCOC(=O)[N-]CS             309.6
C#CCOC(=O)NC[S]             C#CCOC(=O)NC[S-]             249.7
[C]#CCOC(=O)NCS(C)(=O)=O    [C-]#CCOC(=O)NCS(C)(=O)=O    362.1
C#CCOC(=O)[N]CS(C)(=O)=O    C#CCOC(=O)[N-]CS(C)(=O)=O    357.6
C#CCOC(=O)N[CH]S(C)(=O)=O   C#CCOC(=O)N[CH-]S(C)(=O)=O   207.1
C#CCOC(=O)NCS([CH2])(=O)=O  C#CCOC(=O)NCS([CH2-])(=O)=O  248.1